**Molecules in contact, calculated (gas phase, best geometry found, against the relaxed molecules far apart, ±0.4 kJ/mol)**

{"pair": "C/N=C/CS with CC(C)=O (acetone)", "energy_gained_on_contact_kj_per_mol": 21.3, "closest_contact": "H···O 2.53 Å"}
{"pair": "CS(C)=O (dimethyl sulfoxide) with OCCO (ethylene glycol)", "energy_gained_on_contact_kj_per_mol": 43.7, "closest_contact": "O···H 1.79 Å"}
{"pair": "NC(N)=O (urea) with c1ccc2[nH]ccc2c1 (indole)", "energy_gained_on_contact_kj_per_mol": 42.5, "closest_contact": "O···H 1.92 Å"}
{"pair": "C[P@@H]CC(=O)O with NC=O (formamide)", "energy_gained_on_contact_kj_per_mol": 66.0, "closest_contact": "H···O 1.67 Å"}